Heats of reaction (computed, isolated molecules, 298.15 K, from a machine-learned potential, ±0.03 eV):

| reaction | type | ΔH (eV) |
| --- | --- | --- |
| CC1CN([N+](=O)[O-])C(Cl)CO1 + hydrogen chloride, Cl -> CC1CN([N+](=O)[O-])CCO1 + chlorine, ClCl | reverse of the chlorination of a saturated carbon | 1.308 |
| CC1OCCN([N+](=O)[O-])C1Cl + hydrogen chloride, Cl -> CC1CN([N+](=O)[O-])CCO1 + chlorine, ClCl | reverse of the chlorination of a saturated carbon | 1.300 |
| COCCC(Cl)c1cccc(C(=O)OC)c1 -> COCC=Cc1cccc(C(=O)OC)c1 + hydrogen chloride, Cl | reverse of the addition of hydrogen chloride to the C=C bond | 0.624 |
| COCCCc1cccc(C(=O)OC)c1 -> COCC=Cc1cccc(C(=O)OC)c1 + hydrogen, [H][H] | reverse of the hydrogenation of the C=C bond | 1.239 |
| COC(CC(C)C)NCB(O)O -> COC(CC(C)C)=NCB(O)O + hydrogen, [H][H] | reverse of the hydrogenation of the C=N bond | 0.457 |
| isobutane, CC(C)C + COC(C)=NCB(O)O -> COC(CC(C)C)=NCB(O)O + methane, C | reverse of the exchange of groups with methane | -0.103 |